**Electron affinities of radicals (calculated, isolated molecules, 298.15 K, machine-learned potential, ±0.7 kcal/mol)**

radical	anion	electron affinity (kcal/mol)
CC(=O)C1(C)c2nc3nnsc3nc2CC1[N]O	CC(=O)C1(C)c2nc3nnsc3nc2CC1[N-]O	37.5
[CH2]C(=O)C1(C)c2nc3nnsc3nc2CC1NO	[CH2-]C(=O)C1(C)c2nc3nnsc3nc2CC1NO	64.9